Electron affinities of radicals, computed (gas phase, 298.15 K, ±0.6 kcal/mol)

radical: anion | electron affinity (kcal/mol)
- [CH2]C(=O)Oc1cccc(S(=O)(=O)NCN(C)C)c1: [CH2-]C(=O)Oc1cccc(S(=O)(=O)NCN(C)C)c1 | 61.6
- CC(=O)Oc1cccc(S(=O)(=O)[N]CN(C)C)c1: CC(=O)Oc1cccc(S(=O)(=O)[N-]CN(C)C)c1 | 75.9
- [NH]C(=O)c1csc(N)n1: [NH-]C(=O)c1csc(N)n1 | 67.5
- [NH]c1nc(C(N)=O)cs1: [NH-]c1nc(C(N)=O)cs1 | 57.0
- CC(C)c1cccc(S(=O)(=O)[N]CC=O)c1: CC(C)c1cccc(S(=O)(=O)[N-]CC=O)c1 | 82.2
- CC(C)c1cccc(S(=O)(=O)N[CH]C=O)c1: CC(C)c1cccc(S(=O)(=O)N[CH-]C=O)c1 | 56.4